# Electron affinities of radicals (calculated, gas phase, 298.15 K, ±0.5 kcal/mol)

radical           anion              electron affinity (kcal/mol)
[C]#CC1CCCC(F)N1  [C-]#CC1CCCC(F)N1  72.5